Tautomeric equilibria, computed (gas phase, 298.15 K, ±1.2 to 4 kJ/mol)

tautomer A: tautomer B, ΔH (A to B) (kJ/mol), ΔG (A to B) (kJ/mol), B at equilibrium (%)
CSc1ccc(OC(C)=O)s1: C=C(O)Oc1ccc(SC)s1, 108.1, 109.3, <1
NC=C(c1ccco1)C1CC1: N=CC(c1ccco1)C1CC1, 22.3, 19.7, <1
CCCNC(=O)C(N)C(=O)O: CCCN=C(O)C(N)=C(O)O, 98.8, 98.7, <1
CCCNC(=O)C(N)C(=O)O: CCCNC(O)C(=N)C(=O)O, 113.0, 111.7, <1
CCCNC(=O)C(N)C(=O)O: CCCN=C(O)C(N)C(=O)O, 54.3, 53.4, <1
CCCNC(=O)C(N)C(=O)O: CCCN=C(O)C(=N)C(O)O, 141.1, 139.2, <1
O=[N+]([O-])Cc1cc[nH]c1: [O-][N+](O)=Cc1cc[nH]c1, 24.4, 26.7, <1
NCC(=O)CO: N=CC(O)CO, 30.0, 34.7, <1
NCC(=O)CO: NCC(O)=CO, 29.6, 34.0, <1
NCC(=O)CO: NCC(O)C=O, 9.9, 14.3, <1
NCC(=O)CO: NC=C(O)CO, 31.9, 34.8, <1
CC(=O)CC=CC(=O)COC(C)=O: C=C(O)CC=CC(=O)COC(=C)O, 160.1, 162.7, <1
CC(=O)CC=CC(=O)COC(C)=O: C=C(O)C=CCC(O)=COC(=C)O, 188.6, 191.6, <1
CC(=O)CC=CC(=O)COC(C)=O: CC(=O)OC=C(O)C=CC=C(C)O, 51.4, 50.1, <1
CC(=O)CC=CC(=O)COC(C)=O: C=C(O)OC=C(O)CC=CC(C)=O, 143.9, 144.4, <1
O=S(=O)(Nc1cnnnc1B(O)O)C1CCCCC1: O=S(=O)(N=c1cn[nH]nc1B(O)O)C1CCCCC1, 6.4, 6.1, 8
C=C(C)COOC(C)=O: C=C(C)COOC(=C)O, 108.8, 110.4, <1
CC(=O)OC1CCC(N(C)C)C(Cl)C1: C=C(O)OC1CCC(N(C)C)C(Cl)C1, 110.2, 112.8, <1
C#CC(C)=NO: C#CC(C)N=O, 78.8, 76.6, <1
Sc1ccc(-c2ccccc2)s1: S=C1CC=C(c2ccccc2)S1, 39.7, 41.1, <1
COc1cc(C(C)(CS)C(O)c2ccccc2)nnc1NO: COC1=C(N=O)NNC(C(C)(CS)C(O)c2ccccc2)=C1, 139.2, 138.3, <1
COc1cc(C(C)(CS)C(O)c2ccccc2)nnc1NO: COc1cc(C(C)(CS)C(O)c2ccccc2)n[nH]c1=NO, 1.2, -1.1, 61